Calculated positions (Å), molecules relaxed and distorted. Atoms in the order of the SMILES, hydrogens last

## N#CC[C@H](Cl)CCc1ccc([N+](=O)[O-])cc1

220.0 kJ/mol higher:
Positions:
N1 2.097 -2.113 -2.808
C2 2.102 -2.423 -1.779
C3 2.051 -2.851 -0.294
C4 1.060 -1.936 0.386
Cl5 1.032 -2.321 2.075
C6 -0.472 -2.093 -0.141
C7 -1.481 -1.124 0.472
C8 -1.166 0.280 0.354
C9 -1.265 0.915 -0.868
C10 -0.843 2.274 -1.060
C11 -0.377 2.930 0.027
N12 -0.016 4.356 -0.168
O13 -0.075 4.805 -1.252
O14 0.495 4.858 0.808
C15 -0.227 2.275 1.323
C16 -0.538 1.042 1.410
H17 3.001 -2.645 0.115
H18 1.653 -3.913 -0.248
H19 1.246 -0.916 0.309
H20 -0.762 -3.136 0.045
H21 -0.366 -1.854 -1.303
H22 -1.540 -1.433 1.635
H23 -2.428 -1.388 0.060
H24 -1.563 0.329 -1.721
H25 -0.987 2.802 -2.107
H26 0.161 2.964 2.089
H27 -0.435 0.621 2.410

Relaxed:
Positions:
N1 2.100 -2.123 -2.858
C2 2.063 -2.442 -1.748
C3 1.979 -2.811 -0.334
C4 0.961 -1.935 0.395
Cl5 1.027 -2.374 2.132
C6 -0.448 -2.100 -0.141
C7 -1.472 -1.176 0.520
C8 -1.112 0.275 0.362
C9 -1.230 0.899 -0.884
C10 -0.861 2.224 -1.058
C11 -0.369 2.920 0.036
N12 0.025 4.324 -0.137
O13 -0.105 4.816 -1.248
O14 0.460 4.915 0.840
C15 -0.236 2.338 1.285
C16 -0.611 1.008 1.437
H17 2.962 -2.699 0.120
H18 1.692 -3.860 -0.255
H19 1.271 -0.893 0.345
H20 -0.754 -3.141 -0.016
H21 -0.412 -1.895 -1.213
H22 -1.553 -1.421 1.578
H23 -2.447 -1.364 0.068
H24 -1.618 0.342 -1.726
H25 -0.948 2.720 -2.012
H26 0.151 2.918 2.107
H27 -0.510 0.534 2.404

## CC#C[C@H]1O[C@H]1Cl

Relaxed:
Positions:
C1 -0.732 1.276 2.185
C2 -0.407 0.756 0.864
C3 -0.123 0.321 -0.224
C4 0.185 -0.190 -1.529
O5 1.584 -0.426 -1.841
C6 0.746 -1.532 -1.719
Cl7 1.008 -2.588 -0.353
H8 -0.160 2.178 2.391
H9 -1.791 1.522 2.249
H10 -0.503 0.541 2.953
H11 -0.369 0.241 -2.354
H12 0.560 -2.099 -2.621

390.2 kJ/mol higher:
Positions:
C1 -0.637 1.298 2.266
C2 -0.332 0.631 0.828
C3 -0.162 0.479 -0.215
C4 0.112 -0.278 -1.533
O5 1.513 -0.525 -2.005
C6 0.579 -1.432 -1.761
Cl7 0.943 -2.798 -0.346
H8 -0.116 2.218 2.440
H9 -1.824 1.508 2.267
H10 -0.461 0.394 2.992
H11 -0.461 0.092 -2.309
H12 0.532 -2.119 -2.623